**Geometry and vibrations (calculated, isolated molecules, Å, at the energy minimum)**

**C=C(/C=C\C(=O)O)C(C)=O, C7H8O3**

18
C=C(/C=C\C(=O)O)C(C)=O C7H8O3
O -1.496 0.925 0.871
C 1.886 0.129 1.248
H 2.540 -0.694 1.500
C 0.113 -1.464 0.731
O -1.996 -1.799 -2.151
H -2.190 -1.232 -2.908
C -1.041 -1.168 -1.442
C 0.628 -0.088 0.842
C 0.247 2.358 0.115
H 0.903 2.804 0.863
H 0.398 -2.145 1.523
H -1.000 -2.971 -0.221
C -0.654 -1.948 -0.253
C -0.319 1.058 0.615
H 2.290 1.126 1.334
H -0.573 3.039 -0.088
H 0.828 2.184 -0.788
O -0.565 -0.114 -1.791

Frequencies (harmonic, cm-1): 38, 57, 86, 118, 151, 198, 250, 308, 377, 387, 454, 521, 551, 606, 627, 686, 722, 765, 772, 834, 889, 943, 981, 988, 999, 1047, 1150, 1181, 1227, 1337, 1352, 1399, 1425, 1467, 1476, 1488, 1645, 1693, 1756, 1790, 3052, 3129, 3155, 3166, 3167, 3213, 3248, 3774
Zero-point energy: 86.7 kcal/mol
Entropy at 298.15 K (vibrations below 60 cm^-1 counted as 60): 422.4 J/(mol K)
Rotational constants (GHz): 2.123, 1.046, 0.863

**C=C(/C=C/C(=O)O)C(C)C, C8H12O2**

22
C=C(/C=C/C(=O)O)C(C)C C8H12O2
H -0.915 2.423 -1.739
C -0.296 1.224 -0.035
H 1.368 1.895 1.168
H -1.299 0.830 0.151
H 0.514 3.041 -0.904
C -0.507 -3.177 0.728
H -0.205 2.119 1.937
C 1.243 0.481 -1.879
O 0.107 -4.015 0.116
H -1.074 3.226 -0.174
H 1.773 -0.301 -2.404
C 0.449 0.183 -0.838
H 0.899 -1.935 -1.045
O -1.342 -3.490 1.745
C -0.468 -1.723 0.497
H -1.090 -1.110 1.131
H -1.310 -4.451 1.828
H 0.525 0.513 1.862
C 0.316 -1.224 -0.469
C 0.387 1.445 1.318
C -0.451 2.553 -0.762
H 1.378 1.493 -2.231

Frequencies (harmonic, cm-1): 52, 72, 106, 133, 194, 210, 231, 272, 287, 334, 378, 388, 530, 549, 571, 633, 661, 711, 768, 770, 887, 927, 934, 937, 968, 980, 996, 1018, 1120, 1141, 1160, 1197, 1268, 1296, 1322, 1343, 1387, 1399, 1415, 1420, 1454, 1496, 1501, 1512, 1523, 1653, 1685, 1797, 3026, 3035, 3038, 3107, 3113, 3120, 3127, 3156, 3162, 3214, 3249, 3775
Zero-point energy: 116.8 kcal/mol
Entropy at 298.15 K (vibrations below 60 cm^-1 counted as 60): 430.0 J/(mol K)
Rotational constants (GHz): 2.642, 0.628, 0.543